# Calculated electron affinities of radicals (isolated molecules, 298.15 K, ±0.7 kcal/mol)

| radical | anion | electron affinity (kcal/mol) |
| --- | --- | --- |
| CC(C)([N]O)N1CCC1 | CC(C)([N-]O)N1CCC1 | 13.5 |
| CC(C)(N[O])N1CCC1 | CC(C)(N[O-])N1CCC1 | 14.2 |
| CC(C)(NS(=O)(=O)[C]1CCCN1)c1ncnc(NC(F)(F)F)n1 | CC(C)(NS(=O)(=O)[C-]1CCCN1)c1ncnc(NC(F)(F)F)n1 | 32.9 |
| CC(C)(S)C12[N]CC3NCCC31NCN2 | CC(C)(S)C12[N-]CC3NCCC31NCN2 | 37.1 |
| CC(C)(c1cncc(N[NH])c1C(=O)c1ccccc1)C(F)(F)C=O | CC(C)(c1cncc(N[NH-])c1C(=O)c1ccccc1)C(F)(F)C=O | 40.6 |
| CC(C)(c1cncc([N]N)c1C(=O)c1ccccc1)C(F)(F)C=O | CC(C)(c1cncc([N-]N)c1C(=O)c1ccccc1)C(F)(F)C=O | 46.9 |
| C[C](C)C(=O)c1cccc2cnc(C(F)F)cc12 | C[C-](C)C(=O)c1cccc2cnc(C(F)F)cc12 | 48.2 |
| CC(C)([S])C12NCNC13CCNC3CN2 | CC(C)([S-])C12NCNC13CCNC3CN2 | 64.0 |
| [CH2]S(=O)(=O)C(C(=O)CCl)C(C)(C)c1nc(C=O)cc(Cl)c1Cl | [CH2-]S(=O)(=O)C(C(=O)CCl)C(C)(C)c1nc(C=O)cc(Cl)c1Cl | 68.6 |
| CC(C)(C1=CC=C(CC(F)(F)F)[N]1)c1nnnn1C#C[Si](C)(C)C | CC(C)(c1ccc(CC(F)(F)F)[n-]1)c1nnnn1C#C[Si](C)(C)C | 69.3 |
| CC(C)(c1nc(C=O)cc(Cl)c1Cl)C(C(=O)[CH]Cl)S(C)(=O)=O | CC(C)(c1nc(C=O)cc(Cl)c1Cl)C(C(=O)[CH-]Cl)S(C)(=O)=O | 69.3 |
| CC(C)([N]S(=O)(=O)C1CCCN1)c1ncnc(NC(F)(F)F)n1 | CC(C)([N-]S(=O)(=O)C1CCCN1)c1ncnc(NC(F)(F)F)n1 | 80.1 |
| CC(C)([C](C(=O)CCl)S(C)(=O)=O)c1nc(C=O)cc(Cl)c1Cl | CC(C)(c1nc(C=O)cc(Cl)c1Cl)[C-](C(=O)CCl)S(C)(=O)=O | 81.7 |
| CC(C)C#CC1=C(Cl)[N]C(C(=O)c2cccnc2)=N1 | CC(C)C#Cc1nc(C(=O)c2cccnc2)[n-]c1Cl | 84.0 |
| CC(C)(c1ccoc1C(F)F)C(C=O)(CC([NH])=O)OC(F)(F)F | CC(C)(c1ccoc1C(F)F)C(C=O)(CC([NH-])=O)OC(F)(F)F | 90.0 |
| CC(C)(NS(=O)(=O)C1CCCN1)c1ncnc([N]C(F)(F)F)n1 | CC(C)(NS(=O)(=O)C1CCCN1)c1ncnc([N-]C(F)(F)F)n1 | 103.8 |